Geometry and vibrations of CC#CCO/C=C\c1ccco1, C10H10O2, calculated (gas phase, Å, at the energy minimum):

22
C10H10O2
H 1.2105 -2.0770 0.7584
O 0.4115 -2.7368 -2.3410
H 0.3936 4.6058 -0.1496
H 0.3496 5.1417 1.5294
C -0.4690 3.2325 1.1847
H -1.8575 0.5794 -0.3339
C -0.2017 4.6030 0.7614
H 1.6517 -4.2796 -2.9353
C -0.7730 -1.0030 -1.2328
C 0.2461 -2.0202 -1.1870
H -1.3210 -0.9001 -2.1570
C -1.0897 -0.1759 -0.2290
C -0.9337 0.7119 1.9262
O -0.4569 -0.2317 0.9712
H 2.6586 -4.1028 -0.4031
C 1.1237 -2.4636 -0.2396
C 1.4026 -3.6364 -2.1122
H -0.4103 0.4767 2.8492
C -0.6768 2.0965 1.5318
H -1.1295 5.1362 0.5655
C 1.8745 -3.5161 -0.8474
H -2.0031 0.5595 2.0900

Harmonic vibrations (cm^-1): 8, 12, 41, 73, 105, 144, 192, 211, 279, 288, 354, 361, 490, 530, 608, 640, 682, 736, 750, 768, 786, 821, 879, 901, 914, 937, 994, 1030, 1052, 1056, 1064, 1112, 1127, 1170, 1175, 1225, 1255, 1275, 1315, 1394, 1410, 1420, 1454, 1490, 1492, 1502, 1538, 1618, 1708, 2319, 3038, 3052, 3123, 3128, 3128, 3182, 3220, 3260, 3286, 3292
Zero-point energy: 457.0 kJ/mol
Entropy at 298.15 K (vibrations below 60 cm^-1 counted as 60): 462.9 J/(mol K)
Rotational constants (GHz): 2.441, 0.352, 0.342